# Acidities of CC(C)(C)CSCC#N, calculated (gas phase, 298.15 K, from a machine-learned potential, ±2 kJ/mol)

ion formed          atom  deprotonation enthalpy (kJ/mol)
CC(C)(C)CS[CH-]C#N  C     1492.0